Calculated isomers of C12H20N6O2S (gas phase, 298.15 K, ±0.04 eV):

isomer: relative enthalpy (eV)
O=C(NCCc1ncns1)N[C@@H]1OCC[C@@H]2NCNC[C@H]21: 0.000
C1CN[C@@H]2[C@@H]3C[C@@H](OCc4nn[nH]n4)N[C@@H]3SCO[C@@H]2C1: 2.558